**Geometry (calculated, gas phase, Å, at the energy minimum)**

**OC[C@@]12CCCC[C@H]1CCCC[C@@H]2OC[C@@H]1O[C@@H]2CCS[C@@H]2CS1, C19H32O3S2**

Rotational constants (GHz): 0.319, 0.138, 0.132

56
OC[C@@]12CCCC[C@H]1CCCC[C@@H]2OC[C@@H]1O[C@@H]2CCS[C@@H]2CS1 C19H32O3S2
O 2.0508 2.7673 -0.3602
C 0.7123 3.0468 0.0172
C -0.0714 1.7994 0.4555
C 0.6613 1.0928 1.6095
C 0.7516 1.9755 2.8527
C -0.6174 2.4691 3.3100
C -1.4064 3.1141 2.1735
C -1.4808 2.1710 0.9716
C -2.4719 2.6346 -0.1079
C -3.3500 1.4832 -0.5973
C -2.6176 0.3984 -1.3852
C -1.3293 -0.1432 -0.7606
C -0.1950 0.8810 -0.7817
O 1.0762 0.2336 -0.9466
C 1.3410 -0.2244 -2.2565
C 2.0301 -1.5701 -2.1968
O 1.0640 -2.4974 -1.7611
C 1.5859 -3.7569 -1.3554
C 0.4198 -4.7207 -1.2847
C -0.3552 -4.3649 -0.0256
S 0.9213 -4.1673 1.2499
C 2.2031 -3.6333 0.0538
C 2.6575 -2.2051 0.3329
S 3.5148 -1.5516 -1.1206
H 2.0821 1.8432 -0.6340
H 0.1825 3.5238 -0.8157
H 0.7675 3.7766 0.8213
H 0.1213 0.1715 1.8537
H 1.6620 0.7996 1.2994
H 1.2289 1.4139 3.6574
H 1.4042 2.8258 2.6439
H -1.1928 1.6153 3.6818
H -0.5110 3.1642 4.1443
H -0.9692 4.0747 1.8921
H -2.4241 3.3265 2.5092
H -1.8920 1.2405 1.3801
H -3.1189 3.4058 0.3154
H -1.9581 3.1030 -0.9509
H -3.8256 1.0307 0.2779
H -4.1579 1.8738 -1.2198
H -2.3661 0.7905 -2.3762
H -3.3066 -0.4318 -1.5526
H -0.9996 -1.0061 -1.3416
H -1.4985 -0.5121 0.2535
H -0.3489 1.5270 -1.6569
H 1.9844 0.4906 -2.7783
H 0.4160 -0.3430 -2.8277
H 2.3909 -1.8330 -3.1982
H 2.3418 -4.0853 -2.0734
H -0.1896 -4.6476 -2.1852
H 0.8071 -5.7364 -1.1994
H -1.0345 -5.1531 0.2889
H -0.9104 -3.4371 -0.1529
H 3.0501 -4.3135 0.1380
H 3.3595 -2.1680 1.1631
H 1.8112 -1.5618 0.5566

**C=CC[P@@H]C[N+](=O)[O-], C4H8NO2P**

Rotational constants (GHz): 2.449, 1.291, 0.970

16
C=CC[P@@H]C[N+](=O)[O-] C4H8NO2P
C -1.8270 -1.0269 -0.9876
C -0.7397 -1.6240 -0.4997
C 0.0055 -1.1418 0.7055
P 1.6420 -0.4475 0.1876
C 1.1160 1.2066 -0.4608
N 0.3606 2.0064 0.5388
O -0.8618 1.9499 0.4999
O 1.0087 2.6355 1.3604
H -2.3210 -1.4060 -1.8705
H -2.2435 -0.1495 -0.5115
H -0.3327 -2.4932 -1.0044
H -0.5822 -0.4130 1.2626
H 0.2393 -1.9738 1.3730
H 2.0719 0.0270 1.4451
H 0.4646 1.0681 -1.3189
H 1.9993 1.7823 -0.7196

**N#CCO/C=C/N, C4H6N2O**

Rotational constants (GHz): 4.412, 1.745, 1.349

13
N#CCO/C=C/N C4H6N2O
N -0.4823 2.3578 1.7399
C 0.2927 1.5364 1.4946
C 1.2990 0.5025 1.1816
O 0.7600 -0.7882 1.1465
C -0.0752 -1.0701 0.0895
C -0.4326 -0.2449 -0.8967
N -1.1772 -0.6528 -2.0205
H 1.7796 0.7601 0.2337
H 2.0475 0.5034 1.9689
H -0.4079 -2.0960 0.1392
H -0.1218 0.7890 -0.9247
H -1.5536 -1.5840 -1.9212
H -1.9282 -0.0132 -2.2309

**N#CCO/C=C\N, C4H6N2O**

Rotational constants (GHz): 9.368, 1.265, 1.150

13
N#CCO/C=C\N C4H6N2O
N 2.7491 2.2501 0.3982
C 2.0879 1.3724 0.7559
C 1.2383 0.2478 1.1927
O -0.0793 0.3621 0.7157
C -0.1758 0.2674 -0.6643
C -1.1225 -0.5058 -1.1965
N -1.9591 -1.3404 -0.4631
H 1.1858 0.2523 2.2783
H 1.7012 -0.6836 0.8600
H 0.4923 0.8832 -1.2486
H -1.2322 -0.5331 -2.2697
H -2.0183 -1.0930 0.5114
H -2.8675 -1.4792 -0.8699